Geometry and vibrations of CCOC(=O)[C@H](N)c1ccccc1, C10H13NO2, computed (gas phase, Å, at the energy minimum)

26
CCOC(=O)[C@H](N)c1ccccc1 C10H13NO2
H 1.295 -4.116 -2.092
H -0.182 -3.173 -1.867
H 1.095 3.178 0.208
H 1.542 -2.561 -0.146
N 1.622 2.390 -0.144
C -1.775 1.129 -0.160
O 0.996 -0.912 -1.259
H -3.605 0.748 2.668
C -0.347 1.010 1.771
C -0.497 1.144 0.390
H 2.251 2.078 0.585
C -2.893 0.989 0.657
C -1.461 0.867 2.587
H -3.882 0.985 0.220
C 1.512 0.009 -0.444
H 0.378 1.435 -1.527
C 1.610 -2.213 -1.176
C 0.871 -3.114 -2.131
O 2.453 -0.177 0.285
H -1.895 1.229 -1.231
H 0.953 -2.744 -3.151
H 2.664 -2.118 -1.431
C -2.738 0.857 2.032
H -1.335 0.763 3.655
C 0.725 1.304 -0.502
H 0.645 1.013 2.203

Frequencies (harmonic, cm-1): 22, 29, 73, 85, 139, 154, 195, 239, 259, 272, 300, 355, 386, 409, 452, 511, 603, 625, 707, 714, 748, 794, 815, 836, 859, 895, 912, 931, 955, 989, 1007, 1019, 1049, 1068, 1097, 1146, 1148, 1173, 1188, 1193, 1200, 1218, 1275, 1294, 1306, 1345, 1377, 1394, 1419, 1442, 1490, 1496, 1508, 1528, 1530, 1634, 1642, 1650, 1791, 3054, 3069, 3070, 3114, 3135, 3144, 3174, 3177, 3188, 3198, 3209, 3506, 3600
Zero-point energy: 571.4 kJ/mol
Entropy at 298.15 K (vibrations below 60 cm^-1 counted as 60): 470.0 J/(mol K)
Rotational constants (GHz): 1.170, 0.521, 0.436